Calculated electron affinities of radicals (gas phase, 298.15 K, machine-learned potential, ±2 kJ/mol):

| radical | anion | electron affinity (kJ/mol) |
| --- | --- | --- |
| [CH2]C(=O)OCC=Cc1cccc(F)c1 | [CH2-]C(=O)OCC=Cc1cccc(F)c1 | 195 |
| Cc1cccc(NC(=O)[CH]CO)c1 | Cc1cccc(NC(=O)[CH-]CO)c1 | 204 |
| O=C1[CH]C(C(=O)O)CO1 | O=C1[CH-]C(C(=O)O)CO1 | 207 |
| O=C1C[C](C(=O)O)CO1 | O=C1C[C-](C(=O)O)CO1 | 218 |
| Cc1cccc([N]C(=O)CCO)c1 | Cc1cccc([N-]C(=O)CCO)c1 | 286 |
| O=C([N]C1(S(=O)(=O)c2nncs2)CCCC1)c1ccccn1 | O=C([N-]C1(S(=O)(=O)c2nncs2)CCCC1)c1ccccn1 | 378 |
| [O]C(=O)C1COC(=O)C1 | O=C1CC(C(=O)[O-])CO1 | 393 |